Computed enthalpies of homolysis (gas phase, 298.15 K, some bonds left out, from a machine-learned potential, ±0.6 kcal/mol)

C(#CC1SCCc2ccccc21)CNc1ncc[nH]1:

bond: radicals formed, enthalpy of homolysis (kcal/mol)
C-H: C(#CC1SCCc2ccccc21)CNc1nc[c][nH]1 + [H] (hydrogen atom), 120.3
C-C: [C]#CC1SCCc2ccccc21 + [CH2]Nc1ncc[nH]1, 117.7
C-H: C(#CC1SCCc2ccccc21)CNc1n[c]c[nH]1 + [H] (hydrogen atom), 117.6
C-H: C(#CC1SCCc2cc[c]cc21)CNc1ncc[nH]1 + [H] (hydrogen atom), 113.1
C-H: C(#CC1SCCc2c[c]ccc21)CNc1ncc[nH]1 + [H] (hydrogen atom), 113.0
C-H: C(#CC1SCCc2ccc[c]c21)CNc1ncc[nH]1 + [H] (hydrogen atom), 112.7
C-H: C(#CC1SCCc2[c]cccc21)CNc1ncc[nH]1 + [H] (hydrogen atom), 112.6
C-N: [NH]CC#CC1SCCc2ccccc21 + [c]1ncc[nH]1, 110.4
C-C: [C]#CCNc1ncc[nH]1 + [CH]1SCCc2ccccc21, 105.8
C-H: C(#CC1S[CH]Cc2ccccc21)CNc1ncc[nH]1 + [H] (hydrogen atom), 93.3
C-H: C(#CC1SC[CH]c2ccccc21)CNc1ncc[nH]1 + [H] (hydrogen atom), 86.4
N-H: C(#CC1SCCc2ccccc21)C[N]c1ncc[nH]1 + [H] (hydrogen atom), 85.3
N-H: C(#CC1SCCc2ccccc21)CNC1=NC=C[N]1 + [H] (hydrogen atom), 82.4
C-H: C(#CC1SCCc2ccccc21)[CH]Nc1ncc[nH]1 + [H] (hydrogen atom), 78.6
C-H: C(#C[C]1SCCc2ccccc21)CNc1ncc[nH]1 + [H] (hydrogen atom), 73.5
C-N: [CH2]C#CC1SCCc2ccccc21 + [NH]c1ncc[nH]1, 56.1

C#Cc1nn(C(=O)O)nc1Cc1nnn(CC(O)C2CCCC2)n1:

C-C: [C]#C + O=C(O)n1n[c]c(Cc2nnn(CC(O)C3CCCC3)n2)n1, 146.1
C-H: [C]#Cc1nn(C(=O)O)nc1Cc1nnn(CC(O)C2CCCC2)n1 + [H] (hydrogen atom), 133.1
O-H: C#Cc1nn(C([O])=O)nc1Cc1nnn(CC(O)C2CCCC2)n1 + [H] (hydrogen atom), 112.2
C-O: C#Cc1nn([C]=O)nc1Cc1nnn(CC(O)C2CCCC2)n1 + [OH] (hydroxyl radical), 111.5
O-H: C#Cc1nn(C(=O)O)nc1Cc1nnn(CC([O])C2CCCC2)n1 + [H] (hydrogen atom), 106.8
C-C: C#Cc1[c]nn(C(=O)O)n1 + [CH2]c1nnn(CC(O)C2CCCC2)n1, 103.7
C-C: C#Cc1nn(C(=O)O)nc1[CH2] + OC(Cn1n[c]nn1)C1CCCC1, 103.0
C-N: C#Cc1nn(C(=O)O)nc1CC1=N[N]N=N1 + [CH2]C(O)C1CCCC1, 103.0
C-H: C#Cc1nn(C(=O)O)nc1Cc1nnn(CC(O)C2C[CH]CC2)n1 + [H] (hydrogen atom), 96.6
C-H: C#Cc1nn(C(=O)O)nc1Cc1nnn(CC(O)C2[CH]CCC2)n1 + [H] (hydrogen atom), 96.5
C-H: C#Cc1nn(C(=O)O)nc1Cc1nnn([CH]C(O)C2CCCC2)n1 + [H] (hydrogen atom), 95.9
C-H: C#Cc1nn(C(=O)O)nc1Cc1nnn(CC(O)[C]2CCCC2)n1 + [H] (hydrogen atom), 95.6
C-O: C#Cc1nn(C(=O)O)nc1Cc1nnn(C[CH]C2CCCC2)n1 + [OH] (hydroxyl radical), 95.3
C-H: C#Cc1nn(C(=O)O)nc1Cc1nnn(C[C](O)C2CCCC2)n1 + [H] (hydrogen atom), 94.3
C-N: C#CC1=N[N]N=C1Cc1nnn(CC(O)C2CCCC2)n1 + O=[C]O, 93.2
C-H: C#Cc1nn(C(=O)O)nc1[CH]c1nnn(CC(O)C2CCCC2)n1 + [H] (hydrogen atom), 86.6
C-C: C#Cc1nn(C(=O)O)nc1Cc1nnn([CH2])n1 + O[CH]C1CCCC1, 84.7
C-C: C#Cc1nn(C(=O)O)nc1Cc1nnn(C[CH]O)n1 + [CH]1CCCC1, 84.3

CP(C)c1ccc(C2CC2)cc1:

C-C: CP(C)c1cc[c]cc1 + [CH]1CC1, 112.8
C-H: CP(C)c1c[c]c(C2CC2)cc1 + [H] (hydrogen atom), 111.9
C-H: CP(C)c1[c]cc(C2CC2)cc1 + [H] (hydrogen atom), 111.2
C-H: CP(C)c1ccc(C2[CH]C2)cc1 + [H] (hydrogen atom), 108.2
C-H: [CH2]P(C)c1ccc(C2CC2)cc1 + [H] (hydrogen atom), 98.0
C-H: CP(C)c1ccc([C]2CC2)cc1 + [H] (hydrogen atom), 97.4
C-P: C[P]C + [c]1ccc(C2CC2)cc1, 85.7
C-P: [CH3] (methyl radical) + C[P]c1ccc(C2CC2)cc1, 69.8

CC(=O)NCNCNC(C)=O:

N-H: CC(=O)[N]CNCNC(C)=O + [H] (hydrogen atom), 111.0
N-H: CC(=O)NC[N]CNC(C)=O + [H] (hydrogen atom), 101.6
C-N: C[C]=O (acetyl radical) + CC(=O)NCNC[NH], 100.2
C-H: [CH2]C(=O)NCNCNC(C)=O + [H] (hydrogen atom), 98.2
C-H: CC(=O)N[CH]NCNC(C)=O + [H] (hydrogen atom), 94.0
C-C: [CH3] (methyl radical) + CC(=O)NCNCN[C]=O, 88.8
C-N: [CH2]NC(C)=O + CC(=O)NC[NH], 84.7

CC(=O)NCC(=O)N(C)Cc1ccccc1:

C-H: CC(=O)NCC(=O)N(C)Cc1cc[c]cc1 + [H] (hydrogen atom), 112.9
C-H: CC(=O)NCC(=O)N(C)Cc1c[c]ccc1 + [H] (hydrogen atom), 112.6
C-H: CC(=O)NCC(=O)N(C)Cc1[c]cccc1 + [H] (hydrogen atom), 112.5
N-H: CC(=O)[N]CC(=O)N(C)Cc1ccccc1 + [H] (hydrogen atom), 109.1
C-H: [CH2]C(=O)NCC(=O)N(C)Cc1ccccc1 + [H] (hydrogen atom), 99.9
C-N: C[C]=O (acetyl radical) + CN(Cc1ccccc1)C(=O)C[NH], 97.9
C-C: [CH2]N(C)C(=O)CNC(C)=O + [c]1ccccc1 (phenyl radical), 95.7
C-N: CC(=O)NC[C]=O + C[N]Cc1ccccc1, 95.3
C-N: CC([NH])=O + [CH2]C(=O)N(C)Cc1ccccc1, 94.9
C-H: [CH2]N(Cc1ccccc1)C(=O)CNC(C)=O + [H] (hydrogen atom), 93.3
C-N: CC(=O)NCC(=O)[N]Cc1ccccc1 + [CH3] (methyl radical), 91.7
C-C: [CH3] (methyl radical) + CN(Cc1ccccc1)C(=O)CN[C]=O, 89.1
C-H: CC(=O)NCC(=O)N(C)[CH]c1ccccc1 + [H] (hydrogen atom), 86.9
C-H: CC(=O)N[CH]C(=O)N(C)Cc1ccccc1 + [H] (hydrogen atom), 84.9
C-C: [CH2]NC(C)=O + CN([C]=O)Cc1ccccc1, 81.4
C-N: C[N]C(=O)CNC(C)=O + [CH2]c1ccccc1 (benzyl radical), 79.6

OB(O)C1CCCC2(F)CCCCCC2NC1:

B-O: [OH] (hydroxyl radical) + O[B]C1CCCC2(F)CCCCCC2NC1, 150.0
C-F: OB(O)C1CCC[C]2CCCCCC2NC1 + [F] (fluorine atom), 115.6
O-H: [O]B(O)C1CCCC2(F)CCCCCC2NC1 + [H] (hydrogen atom), 113.8
C-B: O[B]O + FC12CCC[CH]CNC1CCCCC2, 98.5
C-H: OB(O)C1CC[CH]C2(F)CCCCCC2NC1 + [H] (hydrogen atom), 97.6
C-H: OB(O)C1CCCC2(F)CC[CH]CCC2NC1 + [H] (hydrogen atom), 97.5
C-H: OB(O)C1CCCC2(F)[CH]CCCCC2NC1 + [H] (hydrogen atom), 97.5
C-H: OB(O)C1CCCC2(F)C[CH]CCCC2NC1 + [H] (hydrogen atom), 97.0
C-H: OB(O)C1CCCC2(F)CCCC[CH]C2NC1 + [H] (hydrogen atom), 96.7
C-H: OB(O)C1CCCC2(F)CCC[CH]CC2NC1 + [H] (hydrogen atom), 96.3
C-H: OB(O)C1C[CH]CC2(F)CCCCCC2NC1 + [H] (hydrogen atom), 95.0
N-H: OB(O)C1CCCC2(F)CCCCCC2[N]C1 + [H] (hydrogen atom), 93.3
C-H: OB(O)C1[CH]CCC2(F)CCCCCC2NC1 + [H] (hydrogen atom), 92.7
C-H: OB(O)C1CCCC2(F)CCCCC[C]2NC1 + [H] (hydrogen atom), 92.4
C-H: OB(O)C1[CH]NC2CCCCCC2(F)CCC1 + [H] (hydrogen atom), 91.4
C-H: OB(O)[C]1CCCC2(F)CCCCCC2NC1 + [H] (hydrogen atom), 89.5